Computed bond strengths (gas phase, 298.15 K, some bonds left out, ±0.5 kcal/mol):

C=CN1CC(OC(C)=O)CC1=O

bond  radicals formed                                    bond dissociation enthalpy (kcal/mol)
C-N   vinyl radical ([CH]=C) + CC(=O)OC1C[N]C(=O)C1      110.8
C-O   C=CN1C[CH]CC1=O + CC([O])=O                        88.1
C-O   C=CN1CC([O])CC1=O + acetyl radical (C[C]=O)        101.3
C-C   C=CN1CC(O[C]=O)CC1=O + methyl radical ([CH3])      95.3
C-H   [CH]=CN1CC(OC(C)=O)CC1=O + hydrogen atom ([H])     113.0
C-H   C=[C]N1CC(OC(C)=O)CC1=O + hydrogen atom ([H])      112.1
C-H   C=CN1[CH]C(OC(C)=O)CC1=O + hydrogen atom ([H])     93.3
C-H   C=CN1C[C](OC(C)=O)CC1=O + hydrogen atom ([H])      99.2
C-H   [CH2]C(=O)OC1CC(=O)N(C=C)C1 + hydrogen atom ([H])  98.9
C-H   C=CN1CC(OC(C)=O)[CH]C1=O + hydrogen atom ([H])     96.4

Brc1ccn[nH]1

bond  radicals formed                       bond dissociation enthalpy (kcal/mol)
C-Br  bromine atom ([Br]) + [c]1ccn[nH]1    85.9
C-H   Brc1[c]cn[nH]1 + hydrogen atom ([H])  121.6
C-H   Brc1c[c]n[nH]1 + hydrogen atom ([H])  117.2
N-H   BrC1=CC=N[N]1 + hydrogen atom ([H])   104.5

CC(C)(C)C1CN(Cl)CCO1

bond  radicals formed                                 bond dissociation enthalpy (kcal/mol)
C-C   methyl radical ([CH3]) + C[C](C)C1CN(Cl)CCO1    87.1
C-C   tert-butyl radical (C[C](C)C) + ClN1C[CH]OCC1   85.6
Cl-N  CC(C)(C)C1C[N]CCO1 + chlorine atom ([Cl])       58.5
C-H   [CH2]C(C)(C)C1CN(Cl)CCO1 + hydrogen atom ([H])  101.9
C-H   CC(C)(C)[C]1CN(Cl)CCO1 + hydrogen atom ([H])    96.2
C-H   CC(C)(C)C1[CH]N(Cl)CCO1 + hydrogen atom ([H])   95.8
C-H   CC(C)(C)C1CN(Cl)C[CH]O1 + hydrogen atom ([H])   97.2

CSc1cccc(C=CCBr)c1

bond  radicals formed                               bond dissociation enthalpy (kcal/mol)
C-S   methyl radical ([CH3]) + [S]c1cccc(C=CCBr)c1  67.7
C-S   C[S] + BrCC=Cc1c[c]ccc1                       86.5
C-C   CSc1c[c]ccc1 + [CH]=CCBr                      117.4
C-C   [CH]=Cc1cccc(SC)c1 + [CH2]Br                  101.1
C-Br  [CH2]C=Cc1cccc(SC)c1 + bromine atom ([Br])    52.0
C-H   [CH2]Sc1cccc(C=CCBr)c1 + hydrogen atom ([H])  94.0
C-H   CSc1[c]ccc(C=CCBr)c1 + hydrogen atom ([H])    112.6
C-H   CSc1c[c]cc(C=CCBr)c1 + hydrogen atom ([H])    112.6
C-H   CSc1cc[c]c(C=CCBr)c1 + hydrogen atom ([H])    113.0
C-H   CSc1cccc([C]=CCBr)c1 + hydrogen atom ([H])    104.3
C-H   CSc1cccc(C=[C]CBr)c1 + hydrogen atom ([H])    107.2
C-H   CSc1cccc(C=C[CH]Br)c1 + hydrogen atom ([H])   82.2
C-H   CSc1[c]c(C=CCBr)ccc1 + hydrogen atom ([H])    111.6